Isomers (computed, isolated molecules, 298.15 K):

C11H13NO3 (±0.2 kcal/mol)

| isomer | enthalpy above the lowest of these (kcal/mol) |
| --- | --- |
| COc1ccc([C@H]2C(=O)OC[C@@H]2N)cc1 | 0.0 |
| COc1ccc([C@H]2C(=O)OC[C@H]2N)cc1 | 0.0 |

C8H7F3N2O (±0.2 kcal/mol)

| isomer | enthalpy above the lowest of these (kcal/mol) |
| --- | --- |
| FC(F)(F)O[N@]1C[C@H]1c1ccncc1 | 0.0 |
| FC(F)(F)O[N@]1C[C@@H]1c1ccncc1 | 0.0 |

C14H16O (±0.2 kcal/mol)

| isomer | enthalpy above the lowest of these (kcal/mol) |
| --- | --- |
| CC(=O)Cc1cccc(/C=C/C2CC2)c1 | 0.0 |
| CC(=O)Cc1cccc(/C=C\C2CC2)c1 | 0.3 |

C5H9F3O4S (±0.6 kcal/mol)

| isomer | enthalpy above the lowest of these (kcal/mol) |
| --- | --- |
| CS(=O)(=O)[C@H](O)[C@@H](O)CC(F)(F)F | 0.0 |
| C[S@](=O)C[C@H](O)[C@H](O)OC(F)(F)F | 9.0 |

C9H6F3N3O2 (±0.7 kcal/mol)

| isomer | enthalpy above the lowest of these (kcal/mol) |
| --- | --- |
| FC(F)(F)Oc1nc(Oc2ccccc2)n[nH]1 | 0.0 |
| OCc1cc2nncc(OC(F)(F)F)c2cn1 | 13.8 |

C7H10O (±0.4 kcal/mol)

| isomer | enthalpy above the lowest of these (kcal/mol) |
| --- | --- |
| C=C(C)[C@H]1CCC1=O | 0.0 |
| O=C1CC[C@H]1C1CC1 | 9.1 |

C9H7F3N2O3 (±0.3 kcal/mol)

| isomer | enthalpy above the lowest of these (kcal/mol) |
| --- | --- |
| O=[N+]([O-])c1ccc([C@H]2N[C@@H]2OC(F)(F)F)cc1 | 0.0 |
| O=[N+]([O-])c1ccc([C@H]2N[C@H]2OC(F)(F)F)cc1 | 0.1 |

C16H28N2O2 (±0.9 kcal/mol)

| isomer | enthalpy above the lowest of these (kcal/mol) |
| --- | --- |
| O=C(O[C@H]1CCCCN1)N1CC[C@H]2CCCCC[C@H]2C1 | 0.0 |
| COC(=O)[C@]12CCN[C@H]1[C@H](N(C)C)C[C@@H]1CCCC[C@H]12 | 17.0 |
| NN[C@H]1CCC[C@]2(C(=O)OC3CCCCC3)CCC[C@@H]12 | 22.2 |
| CC(C)[C@H]1C[C@H](C(=O)[C@H]2CCCNC2)O[C@@H]2CCN[C@@H]21 | 31.4 |
| O=C(NC1CCCCCC1)N1CCCO[C@H]2CC[C@@H]2C1 | 32.9 |
| CC(=O)N1CC[C@H]2C[C@H](/C=N\O)CCC[C@H]2[C@@H]1C(C)C | 41.6 |